Geometry, computed (isolated molecules, Å, at the energy minimum)

27
C12H13NO
H -1.460 -2.705 0.107
H 0.575 1.755 1.861
H 2.549 -1.206 -0.530
H -0.456 -0.415 1.607
C 1.418 1.399 1.284
H -0.257 1.252 -1.075
C -1.118 0.600 -0.922
C -1.791 -1.769 -0.355
H 4.460 0.350 -0.717
C 1.387 0.142 0.690
H -1.640 0.527 -1.875
C 0.186 -0.753 0.792
H -3.379 2.126 1.623
N 3.618 1.842 0.419
C -2.002 1.210 0.071
H 0.012 -1.153 -1.314
H 0.511 -1.768 1.029
C -0.631 -0.797 -0.506
H -3.345 -2.805 -1.541
C 2.543 2.201 1.123
H 2.582 3.181 1.580
H -2.554 -1.365 0.319
C 3.583 0.633 -0.150
O -2.101 -1.786 -2.738
C 2.508 -0.239 -0.045
C -2.466 -2.144 -1.644
C -2.731 1.686 0.907
SMILES: C#CC[C@H](CC=O)Cc1ccncc1